One bond to hydrogen stretched or pressed: computed positions (Å) and forces (eV/Å, ±0.009); atoms in the order of the SMILES, hydrogens last

molecule,bond,relaxed length (Å),length (Å),"force on H, away from its neighbour (eV/Å)",energy above the relaxed shape (eV)
CC(C)c1ccc(-c2ccc(Cl)cc2)o1,C10–H26,1.079,1.186,-2.806,0.167
C=NOC(=O)CNC(C)=O,C9–H17,1.087,1.000,3.777,0.151

# CC(C)c1ccc(-c2ccc(Cl)cc2)o1

C1: at (-0.790, 2.244, 2.389); force (0.035, -0.007, -0.009)
C2: at (-1.345, 2.353, 0.968); force (-0.002, -0.015, 0.014)
C3: at (-2.775, 2.874, 0.978); force (-0.005, 0.004, 0.015)
C4: at (-1.269, 1.040, 0.267); force (-0.012, -0.004, 0.001)
C5: at (-2.194, 0.193, -0.255); force (-0.011, 0.009, 0.000)
C6: at (-1.474, -0.924, -0.782); force (0.017, 0.011, 0.008)
C7: at (-0.156, -0.679, -0.544); force (-0.010, -0.050, -0.026)
C8: at (1.066, -1.411, -0.842); force (0.031, 0.023, 0.011)
C9: at (1.004, -2.699, -1.383); force (-0.050, -0.100, -0.045)
C10: at (2.161, -3.402, -1.681); force (-0.156, -2.402, -1.008)
C11: at (3.396, -2.815, -1.433); force (0.050, -0.111, -0.049)
Cl12: at (4.844, -3.690, -1.799); force (-0.002, 0.008, 0.002)
C13: at (3.484, -1.540, -0.893); force (-0.030, -0.006, 0.012)
C14: at (2.319, -0.843, -0.599); force (-0.020, 0.006, 0.000)
O15: at (-0.020, 0.517, 0.097); force (0.013, 0.027, 0.007)
H16: at (0.226, 1.852, 2.386); force (-0.018, 0.013, -0.004)
H17: at (-0.782, 3.222, 2.868); force (-0.005, 0.001, 0.003)
H18: at (-1.411, 1.574, 2.984); force (-0.007, -0.004, 0.004)
H19: at (-0.719, 3.056, 0.411); force (0.005, 0.008, -0.006)
H20: at (-2.813, 3.853, 1.454); force (0.004, -0.002, -0.002)
H21: at (-3.423, 2.203, 1.542); force (0.003, -0.005, -0.007)
H22: at (-3.173, 2.967, -0.031); force (-0.005, 0.007, -0.011)
H23: at (-3.259, 0.347, -0.270); force (0.004, -0.003, 0.003)
H24: at (-1.884, -1.784, -1.280); force (0.000, -0.006, -0.001)
H25: at (0.044, -3.160, -1.568); force (0.012, 0.014, 0.003)
H26: at (2.105, -4.495, -2.139); force (0.151, 2.583, 1.085)
H27: at (4.452, -1.100, -0.706); force (0.007, -0.005, -0.005)
H28: at (2.381, 0.151, -0.182); force (0.001, 0.003, 0.002)

# C=NOC(=O)CNC(C)=O

C1: at (-2.992, 1.595, 2.376); force (0.011, 0.026, 0.003)
N2: at (-2.028, 1.170, 1.666); force (-0.006, -0.006, 0.000)
O3: at (-2.404, -0.055, 1.066); force (-0.001, 0.001, -0.005)
C4: at (-1.430, -0.588, 0.279); force (-0.006, 0.013, 0.024)
O5: at (-1.662, -1.624, -0.274); force (-0.001, -0.023, -0.014)
C6: at (-0.131, 0.166, 0.164); force (0.008, 0.017, 0.004)
N7: at (0.737, -0.578, -0.705); force (-0.050, -0.037, 0.000)
C8: at (1.983, -0.122, -0.979); force (-0.064, -0.035, -0.071)
C9: at (2.809, -0.982, -1.903); force (-2.994, 0.915, -1.699)
O10: at (2.402, 0.918, -0.504); force (0.033, 0.040, 0.023)
H11: at (-3.929, 1.059, 2.468); force (-0.003, -0.003, 0.002)
H12: at (-2.824, 2.531, 2.886); force (-0.003, -0.014, -0.002)
H13: at (-0.319, 1.171, -0.216); force (0.001, -0.007, 0.005)
H14: at (0.308, 0.302, 1.153); force (-0.009, -0.001, -0.008)
H15: at (0.383, -1.437, -1.092); force (0.020, 0.035, 0.010)
H16: at (2.291, -1.882, -2.226); force (-0.053, 0.026, -0.030)
H17: at (3.652, -1.235, -1.429); force (3.184, -0.961, 1.790)
H18: at (3.082, -0.390, -2.773); force (-0.069, 0.014, -0.032)